Proton affinities, computed (gas phase, 298.15 K, from a machine-learned potential, ±0.6 kcal/mol)

Oc1cc2cccc(Br)c2[nH]1:

ion formed: atom | proton affinity (kcal/mol)
[OH2+]c1cc2cccc(Br)c2[nH]1: O | 167.7

CC(=O)OCC(=O)Cc1ccccc1:

CC(=[OH+])OCC(=O)Cc1ccccc1: O | 206.5
CC(=O)OCC(=[OH+])Cc1ccccc1: O | 206.3